Isomers (calculated, gas phase, 298.15 K, from a machine-learned potential, ±0.9 kJ/mol)

C6H11NO2

isomer	ΔH relative to the lowest isomer listed (kJ/mol)
CC[N@]1C[C@H]1CC(=O)O	0
CC[N@]1C[C@@H]1CC(=O)O	4

C10H18F2

isomer	ΔH relative to the lowest isomer listed (kJ/mol)
CC(C)(C)[C@H]1CC[C@H](C(F)F)C1	0
CC(C)(C)[C@H]1CC[C@@H](C(F)F)C1	1

C7H9FO2S2

isomer	ΔH relative to the lowest isomer listed (kJ/mol)
O=C(O)[C@]1(F)C[C@@H]2CCS[C@@H]2S1	0
O=C(O)[C@]1(F)C[C@H]2CCS[C@H]2S1	0
O=C(O)[C@]1(F)C[C@H]2CCS[C@@H]2S1	30
O=C(O)[C@]1(F)C[C@@H]2CCS[C@H]2S1	30

C11H17NO5S

isomer	ΔH relative to the lowest isomer listed (kJ/mol)
CC(=O)[C@]1(O)[C@H](C(=O)O)O[C@H]2CCCNC[C@]21S	0
CC(=O)[C@]1(O)[C@H](C(=O)O)O[C@@H]2CCCNC[C@@]21S	3
CC(=O)[C@]1(O)[C@H](C(=O)O)O[C@H]2CCCNC[C@@]21S	16
CC(=O)[C@]1(O)[C@H](C(=O)O)O[C@@H]2CCCNC[C@]21S	21

C5H11NS2

isomer	ΔH relative to the lowest isomer listed (kJ/mol)
CSC/C=N/CSC	0
CSC/C=N\CSC	17

C11H11ClF2

isomer	ΔH relative to the lowest isomer listed (kJ/mol)
FC(F)[C@H]1Cc2ccccc2[C@H](Cl)C1	0
FC(F)[C@H]1Cc2ccccc2[C@@H](Cl)C1	5